**Computed reaction enthalpies from bond strengths (isolated molecules, 298.15 K, bond dissociation enthalpies in kJ/mol, from a machine-learned potential, ±2 kJ/mol)**

C=CC(OCC=CO)C(=O)O + F -> OC=CF + C=CC(OC)C(=O)O; broken C-C in C=CC(OCC=CO)C(=O)O 436.4, F-H in F 570.3; formed C-F in OC=CF 516.4, C-H in C=CC(OC)C(=O)O 409.2; ΔH 1006.7 - 925.6 = 81.1 kJ/mol